Bonds broken and formed, computed (isolated molecules, 298.15 K, bond dissociation enthalpies in kJ/mol, ±2 kJ/mol)

CN(C)CC(=O)CF + hydrogen fluoride, F → fluorine, FF + CC(=O)CN(C)C; broken F-C in CN(C)CC(=O)CF 428, F-H in hydrogen fluoride, F 570; formed F-F in fluorine, FF 160, C-H in CC(=O)CN(C)C 400; ΔH 998 - 560 = 438 kJ/mol

OCC1CCCCC1O + chloromethane, CCl → CC1CCCCC1O + OCCl; broken C-C in OCC1CCCCC1O 369, C-Cl in chloromethane, CCl 350; formed C-C in CC1CCCCC1O 376, C-Cl in OCCl 348; ΔH 719 - 724 = -5 kJ/mol

CN1CCN(C=O)CC1 + chlorine, ClCl → CN1CCN(Cl)CC1 + O=CCl; broken N-C in CN1CCN(C=O)CC1 397, Cl-Cl in chlorine, ClCl 242; formed N-Cl in CN1CCN(Cl)CC1 248, C-Cl in O=CCl 347; ΔH 639 - 595 = 44 kJ/mol

CCC1CNC(NO)C1 + hydrogen peroxide, OO → OCC1CNC(NO)C1 + methanol, CO; broken C-C in CCC1CNC(NO)C1 373, O-O in hydrogen peroxide, OO 210; formed C-O in OCC1CNC(NO)C1 404, C-O in methanol, CO 384; ΔH 583 - 788 = -205 kJ/mol